# Electron affinities of radicals, computed (isolated molecules, 298.15 K, machine-learned potential, ±2 kJ/mol)

| radical | anion | electron affinity (kJ/mol) |
| --- | --- | --- |
| CSCC(C)(C)[S] | CSCC(C)(C)[S-] | 226.4 |
| C=CC(=O)[CH]C(=O)OC | C=CC(=O)[CH-]C(=O)OC | 271.3 |
| NCC=CC(=O)[CH]C=O | NCC=CC(=O)[CH-]C=O | 288.3 |